Calculated deprotonation enthalpies (isolated molecules, 298.15 K, machine-learned potential, ±0.02 eV)

CC(=O)c1c([N+](=O)[O-])cnnc1SCCl:

ion formed	atom	deprotonation enthalpy (eV)
[CH2-]C(=O)c1c([N+](=O)[O-])cnnc1SCCl	C	14.703

CC(=O)c1c[nH]nn1:

ion formed	atom	deprotonation enthalpy (eV)
CC(=O)c1c[n-]nn1	N	14.326
[CH2-]C(=O)c1c[nH]nn1	C	15.711